Computed geometry (gas phase, Å, at the energy minimum):

25
C11H10ClNOS
C 1.6614 -2.5140 0.0592
C -1.7851 1.3832 -1.1268
C 0.9746 -2.3554 1.4077
H 1.2118 0.4863 -2.2728
H 1.3295 1.2585 0.1950
C -0.3220 2.3079 1.0521
H -0.3925 0.0924 -2.9316
C 1.4790 -1.1905 2.1340
C -0.4372 1.0510 -1.0127
H -2.3591 1.0133 -1.9657
C -1.6648 2.6320 0.9128
C 0.2091 0.1367 -2.0287
H -3.4479 2.4431 -0.2592
H 0.2359 2.6575 1.9077
H 1.2753 -3.3919 -0.4534
H 1.1454 -3.2493 2.0071
Cl -2.4339 3.6145 2.1130
S -0.8439 -2.3901 -1.5822
C 0.3075 -1.2461 -1.4407
N 1.8926 -0.2613 2.6829
H -0.0998 -2.2498 1.2622
C -2.4047 2.1789 -0.1709
O 1.4428 -1.3506 -0.7424
C 0.2863 1.5203 0.0827
H 2.7396 -2.5768 0.1706

Structure: N#CCCOC(=S)Cc1ccc(Cl)cc1

40
C11H19ClF2N5OP
N -2.4414 2.1694 -2.0283
H -4.2217 2.1897 -1.4909
H 0.8709 -1.6333 2.1709
H 3.5038 -2.0982 -0.6797
N 0.3384 2.1310 2.6834
C -0.1537 1.0172 0.7585
C 2.7486 0.4033 -1.9926
H 2.4980 -3.3310 -1.4576
F -2.8531 3.4863 2.4957
C -1.2729 1.7220 1.1384
N 0.0104 0.2442 -0.3872
H 3.3887 0.4386 -1.1090
H -0.5225 1.9240 -2.4497
H -0.9734 -0.5862 -2.0055
C 2.9713 -2.3616 -1.5948
C -1.8096 3.0176 3.1843
N -0.9123 2.4129 2.2718
H -0.6049 -3.8956 -0.2336
H -0.8479 -1.5249 1.7571
H 1.8367 0.9851 1.8351
H -2.0606 -0.1169 -0.6922
H 2.1117 1.2860 -2.0040
Cl -2.4202 1.8857 4.4060
C -0.5514 -2.8659 -0.5863
C 0.8168 1.3205 1.7583
H 3.3757 0.4222 -2.8830
C -1.3718 1.4812 -1.9437
C 0.9320 -0.8999 -0.3357
H -2.2454 1.8306 0.6930
O -3.5096 1.5642 -1.3401
F -1.2199 4.0260 3.8070
H 3.6852 -2.4359 -2.4149
H -0.2772 -2.8813 -1.6403
H 1.7403 -0.5901 0.3296
H -1.5546 -2.4303 -0.4941
C -1.1622 0.1691 -1.2429
C 0.0744 -2.0967 1.5903
N 0.4562 -2.1629 0.1898
P 1.7070 -1.1072 -2.0261
H -0.0799 -3.1090 1.9628

Structure: CN(C)[C@H](N(C/C=N\O)c1cnn(C(F)(F)Cl)c1)P(C)C

29
C9H19P
C -3.0806 0.1804 1.4875
H 3.4294 -0.3044 -2.2317
C 0.5999 0.6948 -0.4929
H -3.3580 -0.5185 0.6955
H 2.7216 -0.5774 0.7407
H 0.2072 1.3158 -1.3016
H 2.3365 1.0302 -2.6083
H 1.4322 -2.5007 1.6158
C 1.6015 -0.3064 -1.0655
H -3.9448 0.7983 1.7299
H -0.7828 -1.4108 1.8798
H 0.5219 -0.2571 2.1087
H 0.5020 -2.5805 0.1295
C 1.0227 -1.8954 0.8054
H -2.8140 -0.3804 2.3813
H 1.1276 1.3671 0.1942
C 0.0234 -0.8866 1.3638
C 2.7247 0.4077 -1.8016
P -1.6930 1.2745 0.9774
C -0.5421 0.0130 0.2630
H -3.3137 2.5301 -0.3091
C -2.4418 1.9302 -0.5693
H -1.1125 -0.6069 -0.4420
H 2.8367 -1.9326 -0.3717
H -1.7382 2.5779 -1.0892
H 1.0667 -0.9454 -1.7782
H -2.7542 1.1277 -1.2409
H 3.2773 1.0535 -1.1166
C 2.1443 -1.1982 0.0461

Structure: C[C@H]1CCC[C@@H](P(C)C)C1

23
C8H13NO
H 0.3632 -2.2976 0.1434
H -1.3315 1.2206 1.4623
N -0.6521 -0.6028 0.7580
C -0.0797 1.5227 -0.2728
C 0.5634 -1.2338 0.2589
H 1.9565 2.5043 -4.1808
H 0.3904 0.9320 1.7559
C 1.4905 1.5334 -2.1856
C 1.1649 0.8984 -0.9102
C 1.7352 2.0500 -3.2474
C 0.9482 -0.6092 -1.0721
H -2.9651 -1.0336 1.8042
H 2.0088 1.0501 -0.2295
H 0.0861 2.5823 -0.0807
C -2.1996 -1.7885 1.9897
H -0.9156 1.4378 -0.9689
H -2.2574 -2.5543 1.2150
C -0.4220 0.8117 1.0259
O -0.9112 -1.2072 2.0340
H 0.1530 -0.7771 -1.8001
H 1.8534 -1.0812 -1.4528
H -2.3575 -2.2404 2.9664
H 1.3780 -1.1178 0.9873

Structure: C#CC1CCN(OC)CC1